# Isomers (computed, isolated molecules, 298.15 K, machine-learned potential, ±1 kJ/mol)

## C12H17NO2

isomer                              enthalpy above the lowest of these (kJ/mol)
C=CC[C@@H](O)[C@@H](O)Cc1ccc(N)cc1  3
C=CC[C@@H](O)[C@H](O)Cc1ccc(N)cc1   0

## C17H13N5

isomer                                  enthalpy above the lowest of these (kJ/mol)
Cc1n[nH]c2cc(/C=N\c3cccc4nnccc34)ccc12  20
Cc1n[nH]c2cc(/C=N/c3cccc4nnccc34)ccc12  0

## C11H15F3O2

isomer                                      enthalpy above the lowest of these (kJ/mol)
C=C[C@@]12CC[C@H]1OC[C@@](CO)(C(F)(F)F)C2   67
C=C[C@@]12CC[C@H]1OC[C@](CO)(C(F)(F)F)C2    54
C=C[C@@]12CC[C@@H]1OC[C@@](CO)(C(F)(F)F)C2  5
C=C[C@@]12CC[C@@H]1OC[C@](CO)(C(F)(F)F)C2   0

## C16H30F2N2OS2

isomer                                                             enthalpy above the lowest of these (kJ/mol)
C[C@@H](C[C@@H]1CCC[C@@H](C(C)(C)C)C1)O[C@]1(S)S[C@@H]1C(F)(F)NN   22
C[C@@H](C[C@@H]1CCC[C@@H](C(C)(C)C)C1)O[C@@]1(S)S[C@H]1C(F)(F)NN   21
C[C@@H](C[C@@H]1CCC[C@@H](C(C)(C)C)C1)O[C@@]1(S)S[C@@H]1C(F)(F)NN  21
C[C@@H](C[C@H]1CCC[C@@H](C(C)(C)C)C1)O[C@@]1(S)S[C@H]1C(F)(F)NN    0

## C12H24O2S

isomer                                enthalpy above the lowest of these (kJ/mol)
CC(C)C[C@@H](C)[C@@H]1CSCOCC[C@H]1O   16
CC(C)C[C@@H](C)[C@H]1CSCOCC[C@@H]1O   13
CC(C)C[C@@H](C)[C@H]1CSCOCC[C@H]1O    1
CC(C)C[C@@H](C)[C@@H]1CSCOCC[C@@H]1O  0

## C5H8O3S

isomer                  enthalpy above the lowest of these (kJ/mol)
COC(=O)/C=C\[C@@H](O)S  1
COC(=O)/C=C/[C@@H](O)S  0

## C5H15NSi2

isomer                   enthalpy above the lowest of these (kJ/mol)
C[Si](C)(C)C/N=C\[SiH3]  7
C[Si](C)(C)C/N=C/[SiH3]  0

## C10H15N3O

isomer                   enthalpy above the lowest of these (kJ/mol)
C(=N/c1conn1)/C1CCCCCC1  12
C(=N\c1conn1)/C1CCCCCC1  0